**Computed electron affinities of radicals (isolated molecules, 298.15 K, machine-learned potential, ±0.5 kcal/mol)**

radical: anion; electron affinity (kcal/mol)
C=C[C](N)C(=O)NCF: C=C[C-](N)C(=O)NCF; 38.8
C=CC([NH])C(=O)NCF: C=CC([NH-])C(=O)NCF; 43.5
[CH2]C(=O)NCC=NC[N+](=O)[O-]: [CH2-]C(=O)NCC=NC[N+](=O)[O-]; 47.0
C=CC(N)C(=O)[N]CF: C=CC(N)C(=O)[N-]CF; 76.5
CC(=O)[N]CC=NC[N+](=O)[O-]: CC(=O)[N-]CC=NC[N+](=O)[O-]; 77.2